Electron affinities of radicals (computed, isolated molecules, 298.15 K, from a machine-learned potential, ±2 kJ/mol):

{"radical": "[NH]Cc1ncccc1F", "anion": "[NH-]Cc1ncccc1F", "electron_affinity_kj_per_mol": 98}
{"radical": "[NH]c1cccnc1Br", "anion": "[NH-]c1cccnc1Br", "electron_affinity_kj_per_mol": 207}
{"radical": "[NH]c1cccnc1N", "anion": "[NH-]c1cccnc1N", "electron_affinity_kj_per_mol": 159}
{"radical": "[NH]c1ncccc1N", "anion": "[NH-]c1ncccc1N", "electron_affinity_kj_per_mol": 173}
{"radical": "[NH]c1ncccc1CO", "anion": "[NH-]c1ncccc1CO", "electron_affinity_kj_per_mol": 234}
{"radical": "Nc1ncccc1C[O]", "anion": "Nc1ncccc1C[O-]", "electron_affinity_kj_per_mol": 255}
{"radical": "[O]c1ncccc1C=O", "anion": "O=Cc1cccnc1[O-]", "electron_affinity_kj_per_mol": 321}
{"radical": "O=Cc1cccnc1[S]", "anion": "O=Cc1cccnc1[S-]", "electron_affinity_kj_per_mol": 290}
{"radical": "[O]c1ncccc1CO", "anion": "[O-]c1ncccc1CO", "electron_affinity_kj_per_mol": 269}
{"radical": "OCc1ncccc1[S]", "anion": "OCc1ncccc1[S-]", "electron_affinity_kj_per_mol": 277}